Bond dissociation enthalpies, calculated (isolated molecules, 298.15 K, some bonds left out, from a machine-learned potential, ±2 kJ/mol)

O=[N+]([O-])C1CCN(Br)CC1:

bond: radicals formed | bond dissociation enthalpy (kJ/mol)
Br-N: O=[N+]([O-])C1CC[N]CC1 + bromine atom, [Br] | 204
C-N: O=[N+][O-] + BrN1CC[CH]CC1 | 258
C-H: O=[N+]([O-])[C]1CCN(Br)CC1 + hydrogen atom, [H] | 394
C-H: O=[N+]([O-])C1[CH]CN(Br)CC1 + hydrogen atom, [H] | 423

COC(=O)c1cc(C(F)F)cc2ccc(F)cc12:

C-O: methyl radical, [CH3] + [O]C(=O)c1cc(C(F)F)cc2ccc(F)cc12 | 366
C-H: COC(=O)c1cc([C](F)F)cc2ccc(F)cc12 + hydrogen atom, [H] | 391
C-O: methoxy radical, C[O] + O=[C]c1cc(C(F)F)cc2ccc(F)cc12 | 414
C-H: [CH2]OC(=O)c1cc(C(F)F)cc2ccc(F)cc12 + hydrogen atom, [H] | 416
C-C: CO[C]=O + Fc1ccc2cc(C(F)F)c[c]c2c1 | 443
C-C: COC(=O)c1c[c]cc2ccc(F)cc12 + F[CH]F | 445
C-F: COC(=O)c1cc([CH]F)cc2ccc(F)cc12 + fluorine atom, [F] | 447
C-H: COC(=O)c1[c]c(C(F)F)cc2ccc(F)cc12 + hydrogen atom, [H] | 476
C-H: COC(=O)c1cc(C(F)F)cc2[c]cc(F)cc12 + hydrogen atom, [H] | 476
C-H: COC(=O)c1cc(C(F)F)[c]c2ccc(F)cc12 + hydrogen atom, [H] | 479
C-H: COC(=O)c1cc(C(F)F)cc2ccc(F)[c]c12 + hydrogen atom, [H] | 481
C-H: COC(=O)c1cc(C(F)F)cc2c[c]c(F)cc12 + hydrogen atom, [H] | 483
C-F: COC(=O)c1cc(C(F)F)cc2cc[c]cc12 + fluorine atom, [F] | 530